Distorted molecules: computed positions (Å) and forces (eV/Å, ±0.009); atoms in the order of the SMILES, hydrogens last

## NC(=O)[C@H]1C[C@H]1/C=C\C1CCC1

Energy above the relaxed shape: 4.634 eV

atom x y z Fx Fy Fz
N1 -4.206 -0.691 0.537 2.570 0.193 2.882
C2 -3.106 -0.882 1.339 2.248 7.617 -0.148
O3 -2.685 -1.708 2.054 -0.781 -4.813 0.986
C4 -2.235 0.434 1.485 -0.338 2.990 -0.750
C5 -1.182 0.681 2.588 -2.183 -13.141 -4.911
C6 -0.607 0.446 1.213 -3.475 2.115 1.611
C7 -0.021 -0.786 0.851 1.996 -0.312 -3.515
C8 0.901 -0.909 -0.174 -0.767 -0.801 2.726
C9 1.598 0.199 -0.814 2.007 -4.760 -3.083
C10 3.199 0.274 -0.783 -4.049 3.860 -1.448
C11 3.035 0.758 -2.248 2.169 -5.231 -0.874
C12 1.659 0.151 -2.457 0.768 -3.632 1.296
H13 -4.559 -1.531 0.359 -2.682 -3.704 -1.529
H14 -4.348 0.085 -0.032 0.167 1.083 -0.826
H15 -2.786 1.443 1.235 1.187 -2.007 -0.119
H16 -1.279 -0.296 3.269 0.893 1.963 -1.499
H17 -1.144 1.406 3.120 0.474 9.334 5.603
H18 -0.438 1.386 0.713 0.755 -0.187 -0.295
H19 -0.541 -1.665 1.086 -0.336 -1.108 1.039
H20 1.243 -1.949 -0.298 -0.051 0.586 -0.557
H21 1.180 1.053 -0.674 -2.481 5.434 1.578
H22 3.527 1.054 -0.109 0.569 -0.585 0.430
H23 3.358 -0.712 -0.625 2.024 -2.728 0.341
H24 3.062 1.713 -2.442 -0.111 5.484 0.029
H25 3.846 0.413 -2.919 -0.433 -0.286 0.066
H26 1.858 -1.020 -2.762 -0.910 2.800 0.542
H27 0.834 0.595 -3.051 0.768 -0.166 0.424

Bond to hydrogen, length, relaxed length, force on H away from its neighbour:
N1–H13 0.928 1.005 4.664
N1–H14 0.973 1.001 1.323
C4–H15 1.177 1.081 -2.252
C5–H16 1.195 1.080 -2.532
C5–H17 0.900 1.079 10.850
C6–H18 1.078 1.080 0.092
C7–H19 1.048 1.083 1.329
C8–H20 1.102 1.087 -0.506
C9–H21 0.961 1.089 6.138
C10–H22 1.082 1.088 0.019
C10–H23 1.011 1.090 3.032
C11–H24 0.975 1.089 5.363
C11–H25 1.108 1.086 -0.268
C12–H26 1.226 1.090 -2.956
C12–H27 1.109 1.087 -0.865

## CSC/C(O)=C/CO

Energy above the relaxed shape: 10.050 eV

atom x y z Fx Fy Fz
C1 -0.808 -0.745 -2.638 6.683 5.275 -9.833
S2 0.246 0.499 -2.365 3.063 4.079 -0.470
C3 1.354 -0.072 -1.051 -22.937 -8.842 1.199
C4 0.340 0.029 0.298 5.372 0.236 2.186
O5 -0.708 -0.769 0.310 -2.077 -0.591 -0.891
C6 0.844 0.536 1.516 9.706 0.289 -18.527
C7 0.270 0.645 2.581 -8.842 4.795 14.388
O8 -1.315 0.717 2.433 3.200 -5.216 4.334
H9 -1.294 -0.271 -3.993 0.748 -0.684 3.495
H10 -1.517 -0.728 -2.154 -12.636 -0.449 8.673
H11 -0.553 -1.492 -3.146 2.671 -6.901 -2.904
H12 1.187 -1.195 -1.309 1.245 1.519 0.885
H13 2.155 0.166 -1.036 17.547 5.876 0.651
H14 -1.346 -0.570 1.054 1.307 0.224 -0.585
H15 1.892 1.145 1.268 -2.754 -1.495 0.947
H16 0.636 1.577 3.206 -1.041 -1.366 -1.078
H17 0.366 -0.107 3.293 -0.215 -1.789 1.244
H18 -1.517 1.386 1.910 -1.042 5.039 -3.717

Bond to hydrogen, length, relaxed length, force on H away from its neighbour:
C1–H9 1.516 1.088 -3.579
C1–H10 0.859 1.085 15.314
C1–H11 0.939 1.089 7.789
C3–H12 1.164 1.090 -1.840
C3–H13 0.836 1.087 18.503
O5–H14 1.000 0.971 -1.224
C6–H15 1.237 1.080 -3.259
C7–H16 1.180 1.090 -1.972
C7–H17 1.040 1.091 2.125
O8–H18 0.873 0.961 6.330